# Deprotonation enthalpies (computed, gas phase, 298.15 K, from a machine-learned potential, ±0.5 kcal/mol)

## C=Cc1nc(CN)cs1

ion formed: atom | deprotonation enthalpy (kcal/mol)
C=Cc1nc(C[NH-])cs1: N | 392.1

## C=Cc1nc(CO)cs1

C=Cc1nc(C[O-])cs1: O | 367.4